Isomers of C16H23NS, calculated (isolated molecules, 298.15 K, ±3 kJ/mol)

isomer: enthalpy above the lowest of these (kJ/mol)
Nc1ccc(C[C@@]23CCCC[C@@H]2CCC3)c(S)c1: 0
C[C@@H](c1ccccc1)[C@@H]1SCCC[C@@H]2CCN[C@H]21: 49